Calculated positions (nm), displacements from the relaxed shape (nm), forces (kJ/mol/nm, ±9) and work on the way back, half of force times distance (kJ/mol), a distorted molecule. Atoms in the order of the SMILES, hydrogens last

# C=C[C@H](O/C=C\C(C)C)[C@@H]1CO1

{"atoms": ["C", "C", "C", "O", "C", "C", "C", "C", "C", "C", "C", "O", "H", "H", "H", "H", "H", "H", "H", "H", "H", "H", "H", "H", "H", "H", "H", "H"],
 "positions": [[-0.0069, -0.1679, 0.2613], [-0.1171, -0.0954, 0.2442], [-0.1538, -0.0153, 0.1193], [-0.0394, -0.0264, 0.0314], [-0.0642, 0.0213, -0.0947], [0.0332, 0.0281, -0.1852], [0.1755, -0.0124, -0.1598], [0.2714, 0.074, -0.2408], [0.1959, -0.1606, -0.1918], [-0.1661, 0.1317, 0.1618], [-0.2973, 0.1795, 0.2045], [-0.2472, 0.2103, 0.0742], [0.0695, -0.1716, 0.1852], [0.008, -0.225, 0.3519], [-0.1933, -0.092, 0.3212], [-0.2395, -0.0471, 0.0762], [-0.1662, 0.0514, -0.1146], [0.0059, 0.0628, -0.2841], [0.196, 0.0022, -0.0535], [0.2529, 0.0613, -0.3477], [0.2595, 0.1795, -0.2169], [0.375, 0.0459, -0.2213], [0.1746, -0.1801, -0.297], [0.2987, -0.1909, -0.1718], [0.1291, -0.2225, -0.1319], [-0.077, 0.182, 0.198], [-0.3039, 0.2636, 0.2722], [-0.3808, 0.1105, 0.2058]],
 "displacements": [[0.0, 0.0, 0.0], [0.0, 0.0, 0.0], [-0.0074, -0.0028, -0.0036], [0.0, 0.0, 0.0], [0.0, 0.0, 0.0], [0.0, 0.0, 0.0], [0.0, 0.0, 0.0], [0.0, 0.0, 0.0], [0.0, 0.0, 0.0], [0.0, 0.0, 0.0], [0.0, 0.0, 0.0], [0.0, 0.0, 0.0], [0.0, 0.0, 0.0], [0.0, 0.0, 0.0], [0.0, 0.0, 0.0], [0.0, 0.0, 0.0], [0.0, 0.0, 0.0], [0.0, 0.0, 0.0], [0.0, 0.0, 0.0], [0.0, 0.0, 0.0], [0.0, 0.0, 0.0], [0.0, 0.0, 0.0], [0.0, 0.0, 0.0], [0.0, 0.0, 0.0], [0.0, 0.0, 0.0], [0.0, 0.0, 0.0], [0.0, 0.0, 0.0], [0.0, 0.0, 0.0]],
 "forces": [[4.0, 87.0, -89.0], [-730.0, 31.0, -518.0], [4811.0, 1626.0, 2550.0], [-1001.0, -43.0, 7.0], [142.0, -77.0, -68.0], [-27.0, 35.0, -38.0], [-21.0, -23.0, -22.0], [27.0, -14.0, -7.0], [-12.0, -9.0, 39.0], [-555.0, -701.0, -400.0], [12.0, 120.0, 32.0], [-44.0, 178.0, 8.0], [-8.0, -42.0, -30.0], [16.0, 92.0, 20.0], [35.0, -48.0, 76.0], [-2645.0, -1016.0, -1463.0], [6.0, 22.0, -28.0], [11.0, 7.0, 2.0], [8.0, -1.0, 12.0], [0.0, 3.0, 16.0], [-6.0, 10.0, 3.0], [-13.0, 5.0, -5.0], [-1.0, -2.0, -16.0], [0.0, 0.0, -3.0], [19.0, 16.0, -17.0], [24.0, -246.0, -64.0], [-17.0, 4.0, -10.0], [-36.0, -16.0, 13.0]],
 "work": [[0.0], [0.0], [24.7], [0.0], [0.0], [0.0], [0.0], [0.0], [0.0], [0.0], [0.0], [0.0], [0.0], [0.0], [0.0], [0.0], [0.0], [0.0], [0.0], [0.0], [0.0], [0.0], [0.0], [0.0], [0.0], [0.0], [0.0], [0.0]]}

Sum of the work: 24.7 kJ/mol. Energy above the relaxed shape: 23.3 kJ/mol